**Conformers of CC#C/C=C/C=N/CC (computed, gas phase, atoms numbered as in the SMILES, hydrogens last, from a machine-learned potential, ±0.4 kJ/mol)**

| conformer | shape | energy above the lowest (kJ/mol) |
| --- | --- | --- |
| 1 | C4-C5-C6-N7 -180°; C6-N7-C8-C9 -118° | 0.00 |
| 2 | C4-C5-C6-N7 -180°; C6-N7-C8-C9 120° | 0.01 |
| 3 | C4-C5-C6-N7 0°; C6-N7-C8-C9 120° | 9.93 |